# Calculated bond lengths and angles (isolated molecules, atoms numbered as in the SMILES, hydrogens last)

## C#CC[C@H]1O[C@@H]1C(=O)OC

| bond | length (Å) |
| --- | --- |
| C1#C2 | 1.205 |
| C2-C3 | 1.461 |
| C3-C4 | 1.507 |
| C4-O5 | 1.418 |
| O5-C6 | 1.427 |
| C6-C7 | 1.495 |
| C7=O8 | 1.201 |
| C7-O9 | 1.339 |
| O9-C10 | 1.433 |
| C6-C4 | 1.465 |

| angle | value (degrees) |
| --- | --- |
| C1-C2-C3 | 178.3 |
| C2-C3-C4 | 111.3 |
| C3-C4-O5 | 115.9 |
| C3-C4-C6 | 120.7 |
| O5-C4-C6 | 59.3 |
| C4-O5-C6 | 62.0 |
| O5-C6-C7 | 115.0 |
| O5-C6-C4 | 58.7 |
| C7-C6-C4 | 118.1 |
| C6-C7-O8 | 124.8 |
| C6-C7-O9 | 110.5 |
| O8-C7-O9 | 124.7 |
| C7-O9-C10 | 114.2 |

## N[C@H]1CCCCCC[C@H]1Cc1ncccn1

| bond | length (Å) |
| --- | --- |
| N1-C2 | 1.464 |
| C2-C3 | 1.525 |
| C3-C4 | 1.533 |
| C4-C5 | 1.529 |
| C5-C6 | 1.530 |
| C6-C7 | 1.533 |
| C7-C8 | 1.539 |
| C8-C9 | 1.535 |
| C9-C10 | 1.540 |
| C10-C11 | 1.497 |
| C11:N12 | 1.340 |
| N12:C13 | 1.332 |
| C13:C14 | 1.387 |
| C14:C15 | 1.384 |
| C15:N16 | 1.335 |
| C9-C2 | 1.539 |
| N16:C11 | 1.340 |

| angle | value (degrees) |
| --- | --- |
| N1-C2-C3 | 107.8 |
| N1-C2-C9 | 109.8 |
| C3-C2-C9 | 113.7 |
| C2-C3-C4 | 114.5 |
| C3-C4-C5 | 113.8 |
| C4-C5-C6 | 115.8 |
| C5-C6-C7 | 116.8 |
| C6-C7-C8 | 117.3 |
| C7-C8-C9 | 117.2 |
| C8-C9-C10 | 109.2 |
| C8-C9-C2 | 114.7 |
| C10-C9-C2 | 110.4 |
| C9-C10-C11 | 112.7 |
| C10-C11-N12 | 116.7 |

## CC(=O)C[N@]1C[C@H]1CC(=O)O

| bond | length (Å) |
| --- | --- |
| C1-C2 | 1.501 |
| C2=O3 | 1.211 |
| C2-C4 | 1.520 |
| C4-N5 | 1.454 |
| N5-C6 | 1.463 |
| C6-C7 | 1.481 |
| C7-C8 | 1.497 |
| C8-C9 | 1.503 |
| C9=O10 | 1.203 |
| C9-O11 | 1.347 |
| C7-N5 | 1.460 |

| angle | value (degrees) |
| --- | --- |
| C1-C2-O3 | 122.7 |
| C1-C2-C4 | 117.9 |
| O3-C2-C4 | 119.3 |
| C2-C4-N5 | 113.6 |
| C4-N5-C6 | 113.5 |
| C4-N5-C7 | 114.9 |
| C6-N5-C7 | 60.9 |
| N5-C6-C7 | 59.5 |
| C6-C7-C8 | 120.5 |
| C6-C7-N5 | 59.6 |
| C8-C7-N5 | 116.5 |
| C7-C8-C9 | 112.3 |
| C8-C9-O10 | 125.7 |
| C8-C9-O11 | 111.5 |

## CC(=O)C[N@]1C[C@@H]1CC(=O)O

| bond | length (Å) |
| --- | --- |
| C1-C2 | 1.500 |
| C2=O3 | 1.213 |
| C2-C4 | 1.521 |
| C4-N5 | 1.453 |
| N5-C6 | 1.460 |
| C6-C7 | 1.483 |
| C7-C8 | 1.503 |
| C8-C9 | 1.506 |
| C9=O10 | 1.203 |
| C9-O11 | 1.344 |
| C7-N5 | 1.466 |

| angle | value (degrees) |
| --- | --- |
| C1-C2-O3 | 123.0 |
| C1-C2-C4 | 117.3 |
| O3-C2-C4 | 119.6 |
| C2-C4-N5 | 112.0 |
| C4-N5-C6 | 115.8 |
| C4-N5-C7 | 118.2 |
| C6-N5-C7 | 60.9 |
| N5-C6-C7 | 59.8 |
| C6-C7-C8 | 120.4 |
| C6-C7-N5 | 59.3 |
| C8-C7-N5 | 122.7 |
| C7-C8-C9 | 112.2 |
| C8-C9-O10 | 125.4 |
| C8-C9-O11 | 111.5 |

## O=C[C@H](O)C(=O)CCF

| bond | length (Å) |
| --- | --- |
| O1=C2 | 1.203 |
| C2-C3 | 1.527 |
| C3-O4 | 1.392 |
| C3-C5 | 1.526 |
| C5=O6 | 1.210 |
| C5-C7 | 1.506 |
| C7-C8 | 1.508 |
| C8-F9 | 1.387 |

| angle | value (degrees) |
| --- | --- |
| O1-C2-C3 | 123.5 |
| C2-C3-O4 | 110.1 |
| C2-C3-C5 | 109.6 |
| O4-C3-C5 | 110.6 |
| C3-C5-O6 | 118.3 |
| C3-C5-C7 | 118.3 |
| O6-C5-C7 | 123.4 |
| C5-C7-C8 | 112.1 |
| C7-C8-F9 | 108.7 |

## CC#CC1=C[C@H](C(N)=O)C1

| bond | length (Å) |
| --- | --- |
| C1-C2 | 1.458 |
| C2#C3 | 1.210 |
| C3-C4 | 1.415 |
| C4=C5 | 1.348 |
| C5-C6 | 1.513 |
| C6-C7 | 1.513 |
| C7-N8 | 1.360 |
| C7=O9 | 1.216 |
| C6-C10 | 1.571 |
| C10-C4 | 1.518 |

| angle | value (degrees) |
| --- | --- |
| C1-C2-C3 | 179.3 |
| C2-C3-C4 | 177.8 |
| C3-C4-C5 | 134.8 |
| C3-C4-C10 | 131.3 |
| C5-C4-C10 | 94.0 |
| C4-C5-C6 | 94.5 |
| C5-C6-C7 | 118.9 |
| C5-C6-C10 | 85.7 |
| C7-C6-C10 | 113.4 |
| C6-C7-N8 | 115.3 |
| C6-C7-O9 | 122.1 |
| N8-C7-O9 | 122.6 |
| C6-C10-C4 | 85.8 |